Computed geometry (isolated molecules, Å, at the energy minimum)

FC(F)(F)[C@H]1CCCC[C@@H]1S, C7H11F3S

22
C7H11F3S
H -1.7293 1.0785 1.3050
F 1.8986 -1.2544 2.2066
C -1.1905 0.2089 -1.2643
C 1.5936 -1.4064 0.9105
H 1.2561 1.2613 0.7048
H -1.3335 0.2452 -2.3442
C -1.1126 1.6121 -0.6812
H 0.9831 -2.7486 -1.6066
C 0.0646 -0.6146 -0.9652
C 0.3173 -0.6697 0.5488
F 2.6435 -0.9519 0.2072
H 0.9212 -0.1413 -1.4469
H -0.4978 -1.2226 1.0228
C -0.8706 1.5495 0.8183
F 1.5232 -2.7249 0.6965
H -0.7781 2.5518 1.2368
S -0.2307 -2.2184 -1.7765
H 0.5424 0.6930 2.2037
H -2.0566 -0.3126 -0.8445
C 0.3867 0.7507 1.1284
H -2.0336 2.1527 -0.9006
H -0.2970 2.1617 -1.1593

Rotational constants (GHz): 1.169, 0.864, 0.563

COC[C@H](C=O)CBr, C5H9BrO2

17
C5H9BrO2
H 0.0805 -1.6026 -0.7191
O 1.1507 0.1204 -0.3375
H -1.9540 -0.7686 0.3075
C 2.4232 -0.4859 -0.3941
C -1.4695 0.5246 -1.2817
H 2.4428 -1.2884 -1.1372
H 2.7027 -0.8987 0.5790
H 0.3733 -1.2556 0.9962
H -2.1026 1.6299 1.0837
Br -1.0714 0.3366 2.9284
H -1.2908 -0.1738 -2.1200
C -1.1818 1.0618 1.1262
C 0.1490 -0.8001 0.0269
C -1.1629 -0.0421 0.0903
O -1.8922 1.6347 -1.4812
H -0.3323 1.7248 1.0101
H 3.1351 0.2830 -0.6775

Rotational constants (GHz): 1.634, 0.820, 0.592

Cn1cnc(C(=O)N[C@]23CCC[C@H]2[C@H]2CCN[C@H]2OC3)n1, C14H21N5O2

42
C14H21N5O2
H -1.2116 -2.0140 -2.2461
H -0.1956 -3.1573 0.1210
H 2.5579 -2.3325 -1.3224
N -4.2004 3.1961 0.8809
H 0.3489 -2.8007 -2.1696
C -5.1536 3.9988 1.6123
O 2.9093 0.2919 -0.4734
C 4.0380 -2.6796 0.1992
H -1.3557 0.8919 -1.2429
C 2.5934 -2.6729 -0.2889
H 4.9289 -1.1247 1.2816
N -3.0683 2.7712 1.4714
H -1.4269 -1.9099 0.0689
H -5.9938 4.2147 0.9591
H 4.1291 -3.3226 1.0811
C 3.0526 -0.5636 0.6606
H -0.0209 -0.0069 -2.7094
H 1.4975 -0.7781 -2.2981
H 0.1672 -0.7593 1.3603
C 0.5458 -1.1158 0.4041
H -4.6838 4.9259 1.9272
O -0.5547 1.4471 1.7405
C -0.2425 -1.9883 -1.7502
H 3.0318 0.0575 1.5626
C 0.5050 0.0530 -0.5981
C -1.1561 1.4205 0.6813
N -0.7438 0.7991 -0.4474
C -2.4773 2.0964 0.4993
H 2.1296 -3.6552 -0.2259
H 1.9675 -2.0975 1.6511
C -0.4030 -2.1441 -0.2218
H 1.5854 1.5469 0.5101
N -3.1660 2.0673 -0.6758
H -5.4961 3.4508 2.4850
H 4.7345 -3.0391 -0.5570
N 4.2937 -1.2700 0.5164
C 0.4711 -0.6361 -1.9654
C -4.2435 2.7712 -0.3921
H -5.0600 2.9935 -1.0573
C 1.9653 -1.6417 0.6546
C 1.6897 1.0002 -0.4324
H 1.7112 1.7161 -1.2542

Rotational constants (GHz): 0.885, 0.151, 0.143

Cn1cnc(C(=O)N[C@]23CCC[C@H]2[C@@H]2CCN[C@H]2OC3)n1, C14H21N5O2

42
C14H21N5O2
H 0.6916 0.6333 1.1052
H -1.7283 -5.6866 -0.4690
H 0.1495 -0.4093 -2.9105
C 2.0024 3.1294 0.9165
N 0.2093 4.4435 -0.0117
N -1.2690 -3.5950 -0.4011
C -2.7192 -5.6006 2.2046
H 0.5637 1.2831 -2.7318
O -0.9660 2.7036 -1.1099
C -1.1263 -1.3064 0.6164
C 2.0899 -0.0503 -1.9071
H 2.1391 -0.9793 0.0606
O -1.3123 -0.5673 1.5667
H -1.9375 1.0893 -1.8414
C 1.5506 4.5683 0.6038
N -0.5918 -0.9436 -0.5729
C -0.1467 3.0506 -0.0116
C -1.4776 -2.7587 0.6539
C -1.7105 -4.7486 0.0585
H -2.1019 -5.6853 3.0940
H -0.6781 2.7385 0.9044
H -1.9329 1.2004 -0.0672
H 1.5239 5.1903 1.4982
H -3.7260 -5.3079 2.4874
H -2.7454 -6.5523 1.6821
C 2.1973 0.0208 -0.3687
H 3.1362 0.4633 -0.0359
H -0.5147 -1.6780 -1.2587
H 2.7720 0.6543 -2.3805
C -1.3328 1.3402 -0.9706
N -2.0149 -3.3320 1.7180
C -0.1199 0.3972 -0.9082
H 1.5749 2.5536 -1.0948
H 3.0790 3.0014 0.8184
C 0.9893 0.8438 0.0781
H 1.7144 2.8442 1.9307
H 2.2347 5.0375 -0.1048
N -2.1572 -4.6086 1.3169
H 2.3565 -1.0401 -2.2733
C 1.1870 2.3381 -0.0932
C 0.6268 0.3114 -2.2447
H -0.4792 5.0134 0.4532

Rotational constants (GHz): 0.771, 0.154, 0.147

Cn1cnc(C(=O)N[C@]23CCC[C@@H]2[C@H]2CCN[C@H]2OC3)n1, C14H21N5O2

42
C14H21N5O2
C -1.2290 0.5398 0.4256
H 2.4949 -2.1484 -5.9542
C 0.5188 -0.5458 4.3598
H 0.9713 1.5049 3.7447
C 0.2339 -0.8418 -2.7551
N 1.5536 -0.6695 -2.4628
H -2.4989 1.5963 -1.0062
H 0.4424 3.1912 1.6088
O -1.4660 -1.0310 2.2856
H 1.1081 -0.7854 5.2426
N 1.2328 -1.5337 -4.4423
C -2.0177 1.7629 -0.0462
H -3.0444 -0.3057 1.2693
N -0.0069 -1.3632 -3.9464
C 0.1821 2.4408 0.8636
C -0.8531 -0.4683 -1.8010
H 2.2772 0.3447 3.4948
N 0.4297 -1.7074 3.4730
H -1.4074 3.8389 0.2603
N -0.3691 0.0611 -0.6568
H 0.1655 -1.9218 1.4073
H -0.1680 -2.4404 3.8305
O -2.0342 -0.6384 -2.0462
C 2.1468 -1.1185 -3.5509
C 0.6663 0.1448 2.0452
H -2.0702 -1.4596 0.3474
H 3.2064 -1.1611 -3.7351
C -2.0274 -0.6192 1.0427
H 0.6324 0.1544 -0.5997
H 1.5003 0.0297 1.3498
H -1.0141 1.4175 2.3194
H -0.4651 -0.1880 4.6806
H 0.9995 -3.0956 -5.7933
C -0.3343 1.1524 1.5043
C -0.9704 2.8981 -0.0692
H 0.9457 -1.4690 -6.5001
H -0.5994 3.0566 -1.0802
H 1.0865 2.2416 0.2852
C 1.4280 -2.0984 -5.7580
H -2.7946 1.9737 0.6905
C 1.1979 0.4793 3.4544
C -0.0501 -1.2190 2.2180

Rotational constants (GHz): 0.566, 0.183, 0.169

O=Cc1c[nH]c2cc(O)ccc12, C9H7NO2

19
C9H7NO2
C 0.2817 -0.8479 -0.1410
H 3.1138 0.0830 -1.4584
H 1.8799 -2.0210 -0.9076
C -2.0089 0.2150 0.9431
N 1.5085 -1.1093 -0.7190
O -2.8710 -1.9403 1.3190
C -0.6968 -1.7373 0.3058
C 0.1404 0.5464 -0.0579
C -1.0305 1.0800 0.4966
C -1.8407 -1.1778 0.8474
H -2.9262 0.5852 1.3765
C 2.1390 0.0692 -1.0011
H 2.6759 2.7045 -1.2268
C 1.3398 1.1185 -0.6130
H -0.5742 -2.8106 0.2346
H -1.1559 2.1497 0.5685
C 1.6904 2.5165 -0.7629
H -2.6490 -2.8677 1.2153
O 0.9839 3.4439 -0.4190

Rotational constants (GHz): 1.990, 0.682, 0.508